# Computed geometry (isolated molecules, Å, at the energy minimum)

18
C5H8BrNO3
H -2.4001 -2.1044 -0.4913
H 1.8770 -0.8756 -0.3419
H 0.8958 2.1097 -2.5599
C -2.0979 -1.3530 0.2274
C 1.0557 0.6601 0.4564
C 0.0153 -0.1895 1.1767
C 0.3990 1.3508 -0.7444
Br -2.6445 -1.9623 1.9891
H 2.1989 1.3512 -1.6855
H -0.7503 0.4405 1.6213
O 2.2056 -0.0697 0.0797
H 1.4004 1.4470 1.1288
O -0.8005 1.5737 -0.7727
N 1.2595 1.7029 -1.7182
H 0.5062 -0.7483 1.9742
O 0.0760 -1.7658 -0.6023
H -2.5906 -0.4004 0.0547
C -0.6056 -1.1671 0.2079
SMILES: NC(=O)[C@H](O)CC(=O)CBr